Bond lengths and angles (computed, gas phase, atoms numbered as in the SMILES, hydrogens last)

**C=Cc1ccc(C(F)(F)F)nn1**

bond	length (Å)
C1=C2	1.335
C2-C3	1.468
C3:C4	1.397
C4:C5	1.377
C5:C6	1.389
C6-C7	1.509
C7-F8	1.331
C7-F9	1.340
C7-F10	1.331
C6:N11	1.330
N11:N12	1.320
N12:C3	1.343
C1-H13	1.080
C1-H14	1.079
C2-H15	1.083
C4-H16	1.081
C5-H17	1.079

angle	value (degrees)
C1-C2-C3	123.9
C2-C3-C4	120.7
C2-C3-N12	117.2
C4-C3-N12	122.0
C3-C4-C5	118.1
C4-C5-C6	116.2
C5-C6-C7	122.1
C5-C6-N11	124.0
C7-C6-N11	114.0
C6-C7-F8	111.5
C6-C7-F9	110.7
C6-C7-F10	111.6
F8-C7-F9	107.5
F8-C7-F10	107.8

**C=Cc1ccc(N(C)C)nn1**

bond	length (Å)
C1=C2	1.336
C2-C3	1.464
C3:C4	1.405
C4:C5	1.366
C5:C6	1.414
C6-N7	1.371
N7-C8	1.447
N7-C9	1.453
C6:N10	1.338
N10:N11	1.329
N11:C3	1.332
C1-H12	1.079
C1-H13	1.081
C2-H14	1.082
C4-H15	1.080
C5-H16	1.078
C8-H17	1.088
C8-H18	1.096
C8-H19	1.086
C9-H20	1.084
C9-H21	1.087
C9-H22	1.094

angle	value (degrees)
C1-C2-C3	126.0
C2-C3-C4	123.9
C2-C3-N11	115.0
C4-C3-N11	121.1
C3-C4-C5	118.6
C4-C5-C6	117.4
C5-C6-N7	121.9
C5-C6-N10	121.5
N7-C6-N10	116.6
C6-N7-C8	118.7
C6-N7-C9	118.0
C8-N7-C9	116.6
C6-N10-N11	120.4
N10-N11-C3	120.9